Isomers (calculated, gas phase, 298.15 K):

C9H6F2N4O3S2 (±4 kJ/mol):

| isomer | enthalpy above the lowest of these (kJ/mol) |
| --- | --- |
| COc1nsc(NC(=O)c2nc(C(F)F)sc2C=O)n1 | 0 |
| COC(=O)N(C(=O)c1nnns1)c1ccsc1C(F)F | 150 |

C6H10O3 (±1.7 kJ/mol):

| isomer | enthalpy above the lowest of these (kJ/mol) |
| --- | --- |
| CCC(=O)CCC(=O)O | 0 |
| CCCC(=O)CC(=O)O | 16 |
| COC(=O)CCC(C)=O | 43 |
| CCC(=O)COC(C)=O | 46 |
| C=C(C)[C@@H](O)CC(=O)O | 62 |
| C=CC[C@@H](O)CC(=O)O | 69 |
| C=C[C@@H](O)CCC(=O)O | 76 |
| C=CC[C@@H](O)OC(C)=O | 76 |
| C=CCC(O)(O)CC=O | 129 |
| CC(=O)C[C@@H](O)[C@@H]1CO1 | 192 |
| O=C=C(CO)CCCO | 194 |
| C=CCC(O)(O)[C@@H]1CO1 | 225 |